Geometry and vibrations, calculated (gas phase, Å, at the energy minimum)

CSc1c[nH]c2cc(N(C)C)ccc12, C11H14N2S:

28
CSc1c[nH]c2cc(N(C)C)ccc12
C -1.640 0.395 -3.191
N -0.495 -0.408 -2.785
C 2.114 -0.028 2.538
H 1.419 -0.904 -3.453
H 0.295 -0.345 -4.694
C 0.628 -0.189 -3.669
N 2.392 0.122 1.199
C 1.254 -0.126 0.466
H -1.694 0.838 3.508
C 1.057 -0.074 -0.918
C -1.036 0.736 4.368
H 1.865 0.207 -1.576
H -0.423 1.627 4.474
H -1.830 -1.070 1.534
C 0.800 -0.384 2.691
H -2.200 -1.033 -0.893
C -1.238 -0.744 -0.496
H 1.040 0.828 -3.595
H -2.493 0.204 -2.549
C -1.033 -0.775 0.865
H 3.285 0.372 0.820
H -1.414 1.470 -3.153
H 2.871 0.123 3.287
S 0.003 -0.735 4.204
H -1.914 0.134 -4.211
C -0.208 -0.385 -1.404
C 0.234 -0.455 1.371
H -1.637 0.597 5.264

Vibrational wavenumbers, cm⁻¹: 52, 55, 70, 116, 138, 169, 179, 214, 226, 248, 314, 332, 351, 370, 420, 430, 445, 465, 512, 539, 617, 624, 658, 723, 751, 765, 803, 805, 826, 838, 922, 966, 974, 990, 991, 1031, 1079, 1100, 1123, 1155, 1157, 1179, 1226, 1238, 1265, 1294, 1340, 1352, 1358, 1387, 1417, 1446, 1472, 1475, 1491, 1493, 1496, 1505, 1511, 1521, 1544, 1557, 1615, 1675, 2952, 2967, 3046, 3084, 3091, 3131, 3141, 3144, 3158, 3183, 3204, 3210, 3266, 3688
Zero-point energy: 145.3 kcal/mol
Entropy at 298.15 K (vibrations below 60 cm^-1 counted as 60): 489.5 J/(mol K)
Rotational constants (GHz): 1.475, 0.323, 0.279

C#CCC[P@@H][S@](C)=O, C5H9OPS:

17
C#CCC[P@@H][S@](C)=O
H 0.259 -2.439 -0.747
O 0.683 1.922 -0.783
C -3.033 -1.382 0.031
C -0.913 -0.766 -1.464
P 0.889 -0.686 0.777
H 0.737 2.027 2.051
H 2.128 2.983 1.477
C -2.087 -1.092 -0.659
H 2.412 1.421 2.297
H -3.879 -1.626 0.624
H -0.810 0.316 -1.545
S 1.693 1.186 0.026
H 1.208 -1.202 -1.550
C 0.369 -1.361 -0.867
H -1.054 -1.163 -2.471
C 1.745 1.979 1.643
H -0.348 -0.118 1.161

Vibrational wavenumbers, cm⁻¹: 40, 52, 107, 144, 191, 206, 248, 264, 322, 339, 357, 426, 526, 638, 646, 657, 686, 743, 759, 878, 948, 953, 959, 977, 1047, 1087, 1185, 1224, 1323, 1330, 1369, 1452, 1460, 1476, 1492, 2173, 2396, 3042, 3043, 3050, 3093, 3108, 3150, 3156, 3464
Zero-point energy: 80.3 kcal/mol
Entropy at 298.15 K (vibrations below 60 cm^-1 counted as 60): 423.7 J/(mol K)
Rotational constants (GHz): 2.526, 0.815, 0.784